Proton affinities of COCCc1cccc(C(F)(F)F)c1, computed (isolated molecules, 298.15 K, from a machine-learned potential, ±2 kJ/mol)

ion formed: atom, proton affinity (kJ/mol)
C[OH+]CCc1cccc(C(F)(F)F)c1: O, 824.0